## Conformers, computed (isolated molecules, atoms numbered as in the SMILES, hydrogens last, ±0.004 eV)

### OB(O)[C@@H]1CC[C@@H]2CCCC[C@H]2[C@]1(O)Cl

| conformer | shape | energy above the lowest (eV) |
| --- | --- | --- |
| 1 | H16-O1-B2-O3 2°; O1-B2-O3-H17 -174°; O1-B2-C4-C5 -32°; C12-C13-O14-H33 173°; B2 on C4 axial; C8 on C7 equatorial; C11 on C12 equatorial; O14 on C13 axial; Cl15 on C13 equatorial; C6 on C7 equatorial; C13 on C12 equatorial | 0.000 |
| 2 | H16-O1-B2-O3 7°; O1-B2-O3-H17 -176°; O1-B2-C4-C5 -175°; C12-C13-O14-H33 172°; hydrogen bond O14-H···O1 2.05 Å | 0.173 |
| 3 | H16-O1-B2-O3 176°; O1-B2-O3-H17 -179°; O1-B2-C4-C5 179°; C12-C13-O14-H33 -58°; hydrogen bond O1-H···O14 2.12 Å | 0.286 |
| 4 | H16-O1-B2-O3 -3°; O1-B2-O3-H17 9°; O1-B2-C4-C5 -2°; C12-C13-O14-H33 173°; hydrogen bond O14-H···O3 2.04 Å | 0.305 |
| 5 | H16-O1-B2-O3 -7°; O1-B2-O3-H17 4°; O1-B2-C4-C5 51°; C12-C13-O14-H33 -55° | 0.507 |

### OB(O)[C@@H]1CC[C@H]2CCCC[C@@H]2[C@@]1(O)Cl

| conformer | shape | energy above the lowest (eV) |
| --- | --- | --- |
| 1 | H16-O1-B2-O3 0°; O1-B2-O3-H17 -179°; O1-B2-C4-C5 -84°; C12-C13-O14-H33 53°; B2 on C4 equatorial; C8 on C7 equatorial; C11 on C12 equatorial; O14 on C13 axial; Cl15 on C13 equatorial; C6 on C7 equatorial; C13 on C12 equatorial; hydrogen bond O3-H···O14 1.98 Å | 0.000 |
| 2 | H16-O1-B2-O3 0°; O1-B2-O3-H17 -179°; O1-B2-C4-C5 -23°; C12-C13-O14-H33 46°; B2 on C4 equatorial; C8 on C7 equatorial; C11 on C12 equatorial; O14 on C13 axial; Cl15 on C13 equatorial; C6 on C7 equatorial; C13 on C12 equatorial | 0.057 |
| 3 | H16-O1-B2-O3 -178°; O1-B2-O3-H17 178°; O1-B2-C4-C5 87°; C12-C13-O14-H33 54°; B2 on C4 equatorial; C8 on C7 equatorial; C11 on C12 equatorial; O14 on C13 axial; Cl15 on C13 equatorial; C6 on C7 equatorial; C13 on C12 equatorial; hydrogen bond O1-H···O14 1.97 Å | 0.128 |
| 4 | H16-O1-B2-O3 -5°; O1-B2-O3-H17 1°; O1-B2-C4-C5 82°; C12-C13-O14-H33 -171°; B2 on C4 equatorial; C8 on C7 equatorial; C11 on C12 equatorial; O14 on C13 axial; Cl15 on C13 equatorial; C6 on C7 equatorial; C13 on C12 equatorial; hydrogen bond O14-H···O1 1.93 Å | 0.133 |
| 5 | H16-O1-B2-O3 170°; O1-B2-O3-H17 173°; O1-B2-C4-C5 -143°; C12-C13-O14-H33 178°; B2 on C4 equatorial; C8 on C7 equatorial; C11 on C12 equatorial; O14 on C13 axial; Cl15 on C13 equatorial; C6 on C7 equatorial; C13 on C12 equatorial | 0.239 |

### OB(O)[C@@H]1CC[C@@H]2CCCN[C@H]2CC1

| conformer | shape | energy above the lowest (eV) |
| --- | --- | --- |
| 1 | H15-O1-B2-O3 -178°; O1-B2-O3-H16 0°; O1-B2-C4-C5 -13°; C6 on C7 equatorial; C13 on C12 equatorial | 0.000 |
| 2 | H15-O1-B2-O3 -1°; O1-B2-O3-H16 1°; O1-B2-C4-C5 174°; C6 on C7 equatorial; C13 on C12 equatorial | 0.137 |
| 3 | H15-O1-B2-O3 -1°; O1-B2-O3-H16 0°; O1-B2-C4-C5 47°; C6 on C7 equatorial; C13 on C12 equatorial | 0.232 |
| 4 | H15-O1-B2-O3 -1°; O1-B2-O3-H16 0°; O1-B2-C4-C5 -65° | 0.392 |

### OB(O)[C@@H]1CC[C@H]2CCCN[C@@H]2CC1

| conformer | shape | energy above the lowest (eV) |
| --- | --- | --- |
| 1 | H15-O1-B2-O3 -179°; O1-B2-O3-H16 -1°; O1-B2-C4-C5 -13°; C6 on C7 equatorial; C13 on C12 equatorial | 0.000 |
| 2 | H15-O1-B2-O3 -1°; O1-B2-O3-H16 -179°; O1-B2-C4-C5 163°; C6 on C7 equatorial; C13 on C12 equatorial | 0.049 |
| 3 | H15-O1-B2-O3 -180°; O1-B2-O3-H16 -180°; O1-B2-C4-C5 177°; C6 on C7 equatorial; C13 on C12 equatorial | 0.112 |
| 4 | H15-O1-B2-O3 0°; O1-B2-O3-H16 0°; O1-B2-C4-C5 -55°; C6 on C7 equatorial; C13 on C12 equatorial | 0.183 |
| 5 | H15-O1-B2-O3 1°; O1-B2-O3-H16 1°; O1-B2-C4-C5 17°; C6 on C7 equatorial; C13 on C12 equatorial | 0.186 |